# Conformers of COC(=O)/C=C/C=C\C=C/CCl (computed, isolated molecules, atoms numbered as in the SMILES, hydrogens last, ±0.1 kcal/mol)

conformer: shape | ΔE (kcal/mol)
- 1: C1-O2-C3-O4 0°; O2-C3-C5-C6 -180°; C5-C6-C7-C8 180°; C7-C8-C9-C10 -177°; C9-C10-C11-Cl12 -114° | 0.00
- 2: C1-O2-C3-O4 0°; O2-C3-C5-C6 0°; C5-C6-C7-C8 -180°; C7-C8-C9-C10 178°; C9-C10-C11-Cl12 114° | 0.71
- 3: C1-O2-C3-O4 0°; O2-C3-C5-C6 177°; C5-C6-C7-C8 -173°; C7-C8-C9-C10 51°; C9-C10-C11-Cl12 128° | 1.57
- 4: C1-O2-C3-O4 0°; O2-C3-C5-C6 3°; C5-C6-C7-C8 173°; C7-C8-C9-C10 -51°; C9-C10-C11-Cl12 -130° | 2.34
- 5: C1-O2-C3-O4 -2°; O2-C3-C5-C6 -4°; C5-C6-C7-C8 176°; C7-C8-C9-C10 -57°; C9-C10-C11-Cl12 122° | 2.52